Conformers (computed, gas phase, atoms numbered as in the SMILES, hydrogens last, ±0.4 kJ/mol)

CC(C)C[Si@](C)(CO)c1cccc(C[C@@H]2CSC[C@@H]2C(=O)O)c1

{"conformer": "1", "shape": "C1-C2-C4-Si5 82°; C2-C4-Si5-C6 -60°; C4-Si5-C7-O8 -68°; Si5-C7-O8-H38 -76°; C4-Si5-C9-C10 -178°; hydrogen bond O8-H···O21 2.11 Å; hydrogen bond O22-H···O8 1.74 Å", "energy_above_the_lowest_kj_per_mol": 0.0}
{"conformer": "2", "shape": "C1-C2-C4-Si5 178°; C2-C4-Si5-C6 -159°; C4-Si5-C7-O8 160°; Si5-C7-O8-H38 164°; C4-Si5-C9-C10 -55°; hydrogen bond O22-H···O8 1.76 Å", "energy_above_the_lowest_kj_per_mol": 11.9}
{"conformer": "3", "shape": "C1-C2-C4-Si5 52°; C2-C4-Si5-C6 51°; C4-Si5-C7-O8 -161°; Si5-C7-O8-H38 26°; C4-Si5-C9-C10 -114°; hydrogen bond O22-H···O8 1.76 Å", "energy_above_the_lowest_kj_per_mol": 16.7}
{"conformer": "4", "shape": "C1-C2-C4-Si5 78°; C2-C4-Si5-C6 133°; C4-Si5-C7-O8 -63°; Si5-C7-O8-H38 51°; C4-Si5-C9-C10 -127°; hydrogen bond O22-H···O8 1.73 Å", "energy_above_the_lowest_kj_per_mol": 21.1}
{"conformer": "5", "shape": "C1-C2-C4-Si5 174°; C2-C4-Si5-C6 79°; C4-Si5-C7-O8 70°; Si5-C7-O8-H38 178°; C4-Si5-C9-C10 -128°", "energy_above_the_lowest_kj_per_mol": 28.4}

CC(C)Cc1cc(Br)ncn1

{"conformer": "1", "shape": "C1-C2-C4-C5 64°; C2-C4-C5-C6 -109°", "energy_above_the_lowest_kj_per_mol": 0.0}
{"conformer": "2", "shape": "C1-C2-C4-C5 63°; C2-C4-C5-C6 77°", "energy_above_the_lowest_kj_per_mol": 2.3}
{"conformer": "3", "shape": "C1-C2-C4-C5 -64°; C2-C4-C5-C6 90°", "energy_above_the_lowest_kj_per_mol": 4.5}

CC(C)Cc1cc2cc(F)cc(/C=N/O)c2o1

{"conformer": "1", "shape": "C1-C2-C4-C5 61°; C2-C4-C5-C6 -120°; C11-C12-C13-N14 0°; C13-N14-O15-H31 180°", "energy_above_the_lowest_kj_per_mol": 0.0}
{"conformer": "2", "shape": "C1-C2-C4-C5 177°; C2-C4-C5-C6 -89°; C11-C12-C13-N14 0°; C13-N14-O15-H31 180°", "energy_above_the_lowest_kj_per_mol": 3.1}
{"conformer": "3", "shape": "C1-C2-C4-C5 -61°; C2-C4-C5-C6 -94°; C11-C12-C13-N14 0°; C13-N14-O15-H31 -180°", "energy_above_the_lowest_kj_per_mol": 3.6}
{"conformer": "4", "shape": "C1-C2-C4-C5 -64°; C2-C4-C5-C6 -101°; C11-C12-C13-N14 0°; C13-N14-O15-H31 180°", "energy_above_the_lowest_kj_per_mol": 3.7}
{"conformer": "5", "shape": "C1-C2-C4-C5 -69°; C2-C4-C5-C6 -15°; C11-C12-C13-N14 2°; C13-N14-O15-H31 180°", "energy_above_the_lowest_kj_per_mol": 4.3}

CC(C)Cc1cc2cc(F)cc(/C=N\O)c2o1

{"conformer": "1", "shape": "C1-C2-C4-C5 -176°; C2-C4-C5-C6 -117°; C11-C12-C13-N14 1°; C13-N14-O15-H31 180°", "energy_above_the_lowest_kj_per_mol": 0.0}
{"conformer": "2", "shape": "C1-C2-C4-C5 -180°; C2-C4-C5-C6 86°; C11-C12-C13-N14 5°; C13-N14-O15-H31 179°", "energy_above_the_lowest_kj_per_mol": 3.2}
{"conformer": "3", "shape": "C1-C2-C4-C5 66°; C2-C4-C5-C6 -94°; C11-C12-C13-N14 -1°; C13-N14-O15-H31 180°", "energy_above_the_lowest_kj_per_mol": 3.6}
{"conformer": "4", "shape": "C1-C2-C4-C5 166°; C2-C4-C5-C6 -11°; C11-C12-C13-N14 0°; C13-N14-O15-H31 -180°", "energy_above_the_lowest_kj_per_mol": 4.4}

CC(C)Cc1ccnc(N(C(=O)N(C)C)S(=O)(=O)c2ncn[nH]2)c1

{"conformer": "1", "shape": "C1-C2-C4-C5 -63°; C2-C4-C5-C6 -74°; N8-C9-N10-C11 -22°; C9-N10-C11-O12 -86°; N10-C11-N13-C14 -9°; hydrogen bond N23-H···O12 1.88 Å", "energy_above_the_lowest_kj_per_mol": 0.0}
{"conformer": "2", "shape": "C1-C2-C4-C5 60°; C2-C4-C5-C6 -113°; N8-C9-N10-C11 -19°; C9-N10-C11-O12 107°; N10-C11-N13-C14 0°; hydrogen bond N23-H···O12 1.91 Å", "energy_above_the_lowest_kj_per_mol": 1.9}
{"conformer": "3", "shape": "C1-C2-C4-C5 63°; C2-C4-C5-C6 -104°; N8-C9-N10-C11 23°; C9-N10-C11-O12 -110°; N10-C11-N13-C14 -169°; hydrogen bond N23-H···O12 1.88 Å", "energy_above_the_lowest_kj_per_mol": 4.1}
{"conformer": "4", "shape": "C1-C2-C4-C5 -61°; C2-C4-C5-C6 -88°; N8-C9-N10-C11 -121°; C9-N10-C11-O12 -112°; N10-C11-N13-C14 17°; hydrogen bond N23-H···O12 1.91 Å", "energy_above_the_lowest_kj_per_mol": 13.9}
{"conformer": "5", "shape": "C1-C2-C4-C5 -62°; C2-C4-C5-C6 -90°; N8-C9-N10-C11 -126°; C9-N10-C11-O12 -34°; N10-C11-N13-C14 -10°; hydrogen bond N23-H···N8 1.92 Å", "energy_above_the_lowest_kj_per_mol": 15.2}

CC(C)Cc1cn(B(O)O)cn1

{"conformer": "1", "shape": "C1-C2-C4-C5 -175°; C2-C4-C5-C6 -121°; C6-N7-B8-O9 -179°; N7-B8-O9-H23 -180°; N7-B8-O10-H24 1°", "energy_above_the_lowest_kj_per_mol": 0.0}
{"conformer": "2", "shape": "C1-C2-C4-C5 -173°; C2-C4-C5-C6 -118°; C6-N7-B8-O9 0°; N7-B8-O9-H23 180°; N7-B8-O10-H24 179°", "energy_above_the_lowest_kj_per_mol": 6.2}
{"conformer": "3", "shape": "C1-C2-C4-C5 175°; C2-C4-C5-C6 -92°; C6-N7-B8-O9 -180°; N7-B8-O9-H23 180°; N7-B8-O10-H24 180°", "energy_above_the_lowest_kj_per_mol": 9.8}
{"conformer": "4", "shape": "C1-C2-C4-C5 -61°; C2-C4-C5-C6 -94°; C6-N7-B8-O9 0°; N7-B8-O9-H23 180°; N7-B8-O10-H24 -180°", "energy_above_the_lowest_kj_per_mol": 10.6}